Distorted molecules: computed positions (Å), displacements from the relaxed shape (Å), forces (meV/Å, ±9) and work on the way back, half of force times distance (meV); atoms in the order of the SMILES, hydrogens last

## CCC(O)(O)C[SiH3]

{"atoms": ["C", "C", "C", "O", "O", "C", "Si", "H", "H", "H", "H", "H", "H", "H", "H", "H", "H", "H", "H"],
 "positions": [[1.016, -2.154, 0.057], [0.935, -1.024, -0.888], [0.4, 0.299, -0.313], [0.343, 1.344, -1.226], [1.37, 0.571, 0.781], [-0.935, 0.126, 0.278], [-1.766, 1.793, 0.842], [0.065, -2.507, 0.38], [1.368, -3.133, -0.47], [1.677, -1.951, 0.825], [1.801, -0.775, -1.297], [0.318, -1.252, -1.729], [1.243, 1.469, -1.599], [1.027, 1.419, 1.221], [-1.631, -0.3, -0.445], [-0.962, -0.491, 1.175], [-2.888, 1.595, 1.708], [-2.274, 2.645, -0.34], [-0.78, 2.552, 1.462]],
 "displacements": [[0.035, 0.056, 0.059], [0.038, -0.008, 0.052], [0.008, 0.039, -0.031], [0.011, 0.033, 0.004], [0.042, -0.006, 0.058], [0.085, -0.019, -0.002], [-0.01, -0.006, 0.057], [0.07, -0.011, 0.016], [-0.032, -0.062, 0.05], [0.065, 0.032, -0.029], [-0.088, 0.021, 0.046], [0.076, -0.022, 0.055], [0.024, 0.042, -0.016], [0.001, 0.04, 0.06], [0.041, 0.003, 0.028], [0.042, 0.035, 0.037], [-0.005, 0.034, -0.001], [-0.034, 0.071, 0.028], [-0.039, -0.045, -0.049]],
 "forces": [[114.0, -3048.0, -2177.0], [-3551.0, 735.0, 539.0], [1779.0, -1119.0, 1759.0], [1075.0, 101.0, -455.0], [-1588.0, 2086.0, -287.0], [-2526.0, 1322.0, 813.0], [-410.0, -624.0, -2794.0], [-841.0, 302.0, 732.0], [-80.0, 1800.0, 594.0], [1039.0, 246.0, 1735.0], [4283.0, 777.0, -1570.0], [-718.0, -274.0, -532.0], [-880.0, -144.0, 366.0], [834.0, -1809.0, -888.0], [37.0, -193.0, -90.0], [395.0, -232.0, -206.0], [-584.0, -311.0, 630.0], [335.0, -697.0, 761.0], [1286.0, 1083.0, 1071.0]],
 "work": [[148.0], [56.0], [42.0], [-7.0], [48.0], [121.0], [76.0], [25.0], [40.0], [-13.0], [216.0], [39.0], [17.0], [62.0], [1.0], [0.0], [4.0], [20.0], [76.0]]}

Sum of the work: 970 meV. Energy above the relaxed shape: 962 meV

## COC(=O)[C@@H]1[C@@H]2C=C[C@@H]21

{"atoms": ["C", "O", "C", "O", "C", "C", "C", "C", "C", "H", "H", "H", "H", "H", "H", "H", "H"],
 "positions": [[2.17, -1.875, 0.021], [1.544, -0.692, 0.439], [0.19, -0.709, 0.392], [-0.335, -1.709, 0.151], [-0.397, 0.461, 0.996], [-1.71, 0.956, 0.44], [-1.783, 0.654, -0.948], [-0.813, 1.366, -1.371], [-0.55, 1.648, 0.135], [1.978, -2.084, -0.905], [1.952, -2.694, 0.626], [3.164, -1.615, 0.251], [-0.297, 0.64, 2.127], [-2.494, 1.369, 1.146], [-2.577, -0.015, -1.722], [0.029, 1.518, -2.07], [-0.299, 2.709, 0.522]],
 "displacements": [[-0.042, -0.023, -0.033], [0.015, -0.028, -0.031], [0.0, 0.063, -0.086], [0.065, 0.058, 0.006], [0.044, -0.028, 0.023], [0.046, -0.013, 0.012], [0.028, -0.041, 0.115], [-0.124, -0.023, -0.056], [-0.073, -0.104, -0.005], [0.052, 0.032, 0.055], [-0.018, -0.016, -0.091], [-0.104, -0.001, 0.144], [-0.02, -0.021, 0.095], [0.069, 0.092, 0.074], [-0.152, -0.042, -0.075], [0.084, 0.022, 0.113], [-0.1, 0.001, -0.031]],
 "forces": [[1358.0, 1824.0, 4581.0], [-647.0, 1845.0, -17.0], [3411.0, 648.0, 2492.0], [-3120.0, -3825.0, -1804.0], [-616.0, 1251.0, 1572.0], [-4483.0, -1014.0, 4232.0], [-7518.0, -4898.0, -5490.0], [6081.0, 2292.0, 821.0], [4229.0, 6495.0, -208.0], [-874.0, -1105.0, -5443.0], [-858.0, -1328.0, 1079.0], [1516.0, -143.0, -501.0], [264.0, -414.0, -1989.0], [887.0, -941.0, -1138.0], [2224.0, 1626.0, 2769.0], [-1461.0, -410.0, -381.0], [-394.0, -1902.0, -575.0]],
 "work": [[125.0], [30.0], [87.0], [218.0], [13.0], [71.0], [321.0], [426.0], [492.0], [190.0], [31.0], [115.0], [93.0], [55.0], [307.0], [87.0], [-28.0]]}

Sum of the work: 2633 meV. Energy above the relaxed shape: 2686 meV

## CCSSCc1ccc(F)cc1

{"atoms": ["C", "C", "S", "S", "C", "C", "C", "C", "C", "F", "C", "C", "H", "H", "H", "H", "H", "H", "H", "H", "H", "H", "H"],
 "positions": [[-2.214, 0.308, -2.08], [-1.102, -0.651, -1.716], [0.405, -0.333, -2.594], [1.005, 1.549, -1.984], [2.011, 1.191, -0.494], [1.278, 0.415, 0.609], [1.497, -0.9, 0.778], [0.778, -1.59, 1.71], [-0.183, -0.914, 2.435], [-0.912, -1.602, 3.395], [-0.441, 0.422, 2.282], [0.331, 1.125, 1.347], [-3.145, 0.044, -1.465], [-1.981, 1.352, -1.782], [-2.477, 0.266, -3.135], [-0.852, -0.63, -0.632], [-1.37, -1.687, -1.999], [2.887, 0.622, -0.805], [2.349, 2.181, -0.159], [2.216, -1.471, 0.186], [0.908, -2.644, 1.901], [-1.164, 0.905, 2.903], [0.159, 2.143, 1.208]],
 "displacements": [[0.009, 0.005, -0.041], [0.01, 0.017, -0.022], [-0.038, 0.011, -0.011], [0.022, 0.035, -0.013], [-0.009, 0.014, 0.008], [-0.005, -0.038, 0.031], [0.007, 0.009, -0.004], [0.025, 0.022, -0.022], [0.008, 0.011, -0.036], [0.0, -0.009, 0.008], [-0.022, -0.009, -0.021], [0.006, 0.013, -0.004], [-0.018, -0.006, 0.02], [-0.046, 0.033, -0.008], [-0.03, -0.01, -0.031], [0.055, 0.056, -0.006], [-0.007, -0.003, 0.006], [-0.01, 0.001, 0.02], [0.012, 0.012, 0.018], [-0.007, -0.039, 0.002], [0.008, 0.025, 0.003], [-0.002, -0.023, -0.004], [0.012, -0.025, 0.017]],
 "forces": [[-1540.0, 271.0, 1471.0], [-399.0, -172.0, 905.0], [1136.0, 463.0, -520.0], [-254.0, -583.0, 147.0], [46.0, -495.0, 420.0], [327.0, 3588.0, -1728.0], [958.0, -1974.0, -419.0], [-1018.0, -854.0, 1148.0], [-670.0, -1046.0, 1139.0], [756.0, 569.0, -1027.0], [579.0, 704.0, -409.0], [-363.0, -2338.0, 876.0], [1131.0, 239.0, -904.0], [96.0, -637.0, -368.0], [116.0, 21.0, 37.0], [-467.0, -96.0, -670.0], [193.0, 440.0, 165.0], [18.0, 71.0, -83.0], [-170.0, -243.0, -6.0], [-143.0, 515.0, 72.0], [101.0, -53.0, -73.0], [-333.0, 163.0, 172.0], [-99.0, 1451.0, -348.0]],
 "work": [[36.0], [13.0], [16.0], [14.0], [2.0], [96.0], [5.0], [35.0], [29.0], [7.0], [5.0], [18.0], [20.0], [11.0], [2.0], [14.0], [1.0], [1.0], [3.0], [9.0], [0.0], [2.0], [22.0]]}

Sum of the work: 361 meV. Energy above the relaxed shape: 357 meV